Computed electron affinities of radicals (gas phase, 298.15 K, ±0.6 kcal/mol):

| radical | anion | electron affinity (kcal/mol) |
| --- | --- | --- |
| CC(C)(C)C1C[C](C(=O)O)CCC1O | CC(C)(C)C1C[C-](C(=O)O)CCC1O | 39.1 |
| CC(C)(C)C1CC(C(=O)O)CCC1[O] | CC(C)(C)C1CC(C(=O)O)CCC1[O-] | 53.0 |
| CC(C)(C)C1CC(C([O])=O)CCC1O | CC(C)(C)C1CC(C(=O)[O-])CCC1O | 81.7 |